Bond dissociation enthalpies of CC#CC=CC(=O)OC, calculated (gas phase, 298.15 K, machine-learned potential, ±2 kJ/mol)

bond,radicals formed,bond dissociation enthalpy (kJ/mol)
C-C,[C]#CC + [CH]=CC(=O)OC,584.2
C-C,methyl radical ([CH3]) + [C]#CC=CC(=O)OC,524.9
C-H,CC#CC=[C]C(=O)OC + hydrogen atom ([H]),477.6
C-C,[CH]=CC#CC + CO[C]=O,452.1
C-H,CC#C[C]=CC(=O)OC + hydrogen atom ([H]),426.9
C-O,CC#CC=C[C]=O + methoxy radical (C[O]),417.6
C-H,[CH2]OC(=O)C=CC#CC + hydrogen atom ([H]),413.9
C-O,CC#CC=CC([O])=O + methyl radical ([CH3]),368.7
C-H,[CH2]C#CC=CC(=O)OC + hydrogen atom ([H]),365.0